Conformers, computed (isolated molecules, atoms numbered as in the SMILES, hydrogens last, ±0.1 kcal/mol)

**CN(/C=C\CN)CC=O**

| conformer | shape | energy above the lowest (kcal/mol) |
| --- | --- | --- |
| 1 | C1-N2-C3-C4 -173°; C3-C4-C5-N6 -93°; C4-C5-N6-H17 -168°; C1-N2-C7-C8 82°; N2-C7-C8-O9 -143° | 0.00 |
| 2 | C1-N2-C3-C4 164°; C3-C4-C5-N6 -67°; C4-C5-N6-H17 -175°; C1-N2-C7-C8 -70°; N2-C7-C8-O9 158° | 0.69 |
| 3 | C1-N2-C3-C4 9°; C3-C4-C5-N6 77°; C4-C5-N6-H17 66°; C1-N2-C7-C8 -71°; N2-C7-C8-O9 -1° | 0.71 |
| 4 | C1-N2-C3-C4 165°; C3-C4-C5-N6 -141°; C4-C5-N6-H17 -180°; C1-N2-C7-C8 -75°; N2-C7-C8-O9 1° | 1.27 |
| 5 | C1-N2-C3-C4 8°; C3-C4-C5-N6 94°; C4-C5-N6-H17 -51°; C1-N2-C7-C8 70°; N2-C7-C8-O9 0° | 1.51 |

**CN(/C=C/CN)CCl**

| conformer | shape | energy above the lowest (kcal/mol) |
| --- | --- | --- |
| 1 | C1-N2-C3-C4 -8°; C3-C4-C5-N6 -123°; C4-C5-N6-H16 -178°; C1-N2-C7-Cl8 -69° | 0.00 |
| 2 | C1-N2-C3-C4 -8°; C3-C4-C5-N6 -116°; C4-C5-N6-H16 52°; C1-N2-C7-Cl8 -69° | 0.17 |
| 3 | C1-N2-C3-C4 -8°; C3-C4-C5-N6 118°; C4-C5-N6-H16 -65°; C1-N2-C7-Cl8 -69° | 0.18 |
| 4 | C1-N2-C3-C4 -9°; C3-C4-C5-N6 -5°; C4-C5-N6-H16 62°; C1-N2-C7-Cl8 -69° | 0.93 |
| 5 | C1-N2-C3-C4 146°; C3-C4-C5-N6 117°; C4-C5-N6-H16 66°; C1-N2-C7-Cl8 -71° | 0.95 |

**CN(/C=C\CN)CCl**

| conformer | shape | energy above the lowest (kcal/mol) |
| --- | --- | --- |
| 1 | C1-N2-C3-C4 -158°; C3-C4-C5-N6 -93°; C4-C5-N6-H16 -54°; C1-N2-C7-Cl8 -64° | 0.00 |
| 2 | C1-N2-C3-C4 67°; C3-C4-C5-N6 142°; C4-C5-N6-H16 -65°; C1-N2-C7-Cl8 67° | 0.34 |
| 3 | C1-N2-C3-C4 -158°; C3-C4-C5-N6 143°; C4-C5-N6-H16 -65°; C1-N2-C7-Cl8 -65° | 0.35 |
| 4 | C1-N2-C3-C4 -175°; C3-C4-C5-N6 -94°; C4-C5-N6-H16 41°; C1-N2-C7-Cl8 -71° | 0.95 |
| 5 | C1-N2-C3-C4 2°; C3-C4-C5-N6 -140°; C4-C5-N6-H16 64°; C1-N2-C7-Cl8 71° | 1.14 |

**CN(/C=C/CN)Cc1ccc(F)cc1**

| conformer | shape | energy above the lowest (kcal/mol) |
| --- | --- | --- |
| 1 | C1-N2-C3-C4 -6°; C3-C4-C5-N6 115°; C4-C5-N6-H22 180°; C1-N2-C7-C8 -58°; N2-C7-C8-C9 129° | 0.00 |
| 2 | C1-N2-C3-C4 -7°; C3-C4-C5-N6 -125°; C4-C5-N6-H22 -179°; C1-N2-C7-C8 -58°; N2-C7-C8-C9 -49° | 0.03 |
| 3 | C1-N2-C3-C4 -6°; C3-C4-C5-N6 109°; C4-C5-N6-H22 64°; C1-N2-C7-C8 -58°; N2-C7-C8-C9 127° | 0.04 |
| 4 | C1-N2-C3-C4 -145°; C3-C4-C5-N6 112°; C4-C5-N6-H22 63°; C1-N2-C7-C8 -151°; N2-C7-C8-C9 30° | 0.50 |
| 5 | C1-N2-C3-C4 -145°; C3-C4-C5-N6 -122°; C4-C5-N6-H22 64°; C1-N2-C7-C8 -150°; N2-C7-C8-C9 -153° | 0.63 |